# Calculated geometry (isolated molecules, Å, at the energy minimum)

28
C9H16O2Si
H -3.387 -0.682 -0.128
C -2.649 1.467 -0.260
H -1.217 -4.090 1.572
H -2.665 -0.018 1.350
H -0.710 1.776 0.718
C -1.105 1.430 -0.236
H 3.470 -0.679 -0.663
H -1.189 -0.479 -1.289
C -2.645 0.012 0.259
H -1.033 -2.556 2.587
C 3.176 0.283 -0.248
O 1.098 -0.765 -0.022
O 1.646 0.784 1.529
H -0.456 -2.875 -0.410
H -3.148 2.220 0.345
H 3.959 0.657 0.409
H -0.566 1.919 -1.046
C -0.219 -0.920 0.564
C -1.196 -0.113 -0.259
C -0.951 -3.044 1.625
H -0.187 -0.543 1.586
C -0.539 -2.377 0.550
Si 2.947 1.496 -1.670
H 2.538 2.811 -1.144
H -3.028 1.519 -1.279
H 1.912 0.996 -2.594
C 1.916 0.144 0.544
H 4.227 1.628 -2.390
SMILES: C=C[C@@H](OC(=O)C[SiH3])C1CCC1

30
C9H18N2O
C -2.687 -0.191 0.078
C 2.946 1.555 0.748
C -2.716 -1.619 -0.459
N 1.623 1.463 0.151
N -1.426 0.075 0.778
H -2.710 -2.309 0.388
H -1.500 -2.974 -1.649
C 0.758 2.467 0.744
H -2.832 0.504 -0.764
C 1.094 0.116 0.336
H 2.433 -1.613 0.108
H -0.195 2.501 0.219
H 1.129 -0.167 1.402
C -0.331 -0.088 -0.161
H -0.223 -2.158 0.321
C -0.283 -1.543 -0.589
H -0.464 0.516 -1.073
C -1.516 -1.922 -1.364
H -3.648 -1.778 -1.003
H -1.560 -1.325 -2.278
O 0.927 -1.632 -1.312
H 1.227 3.445 0.644
H 3.612 0.818 0.305
H 3.362 2.544 0.563
H 2.920 1.385 1.836
H -1.443 1.010 1.160
H 0.572 2.286 1.815
H -3.509 -0.042 0.777
C 1.878 -0.914 -0.522
H 2.563 -0.412 -1.201
SMILES: CN(C)[C@@H]1CO[C@@H]2CCCN[C@@H]12

30
C9H18N2O
H 0.110 -1.379 -0.788
H 2.218 3.192 -1.352
H 2.564 -0.385 -0.134
C 0.938 0.984 -1.863
C 1.938 -0.315 0.760
C -2.401 -1.837 0.032
C 2.217 2.490 -0.520
H 1.749 0.259 -2.022
H -3.240 -2.455 0.353
C -1.103 -2.327 0.692
H -3.588 -0.052 -0.199
H 2.224 3.059 0.410
C -2.704 -0.374 0.351
O 1.220 -1.540 0.947
H -0.020 0.479 -1.944
H -2.925 -0.285 1.426
H -2.314 -1.944 -1.051
H 2.584 -0.182 1.625
C -0.417 0.053 0.715
N 1.017 1.675 -0.587
C 0.896 0.837 0.599
H -0.642 -0.013 1.794
H -1.203 -2.330 1.780
C -0.024 -1.351 0.301
H 0.983 1.522 1.442
H 3.146 1.904 -0.573
N -1.577 0.476 -0.037
H -1.780 1.453 0.128
H 1.002 1.727 -2.656
H -0.866 -3.342 0.373
SMILES: CN(C)[C@@H]1CO[C@H]2CCCN[C@@H]21